Geometry (calculated, gas phase, Å, at the energy minimum)

C#C[C@@](C)(SCF)[C@H]1C[C@@](C#C)(OC(F)(F)F)N[C@]1(N)F, C12H13F5N2OS:

34
C12H13F5N2OS
C 0.76 -0.73 3.16
C 0.08 -0.95 2.19
C -0.77 -1.21 1.03
C -0.85 -2.71 0.72
S -2.47 -0.56 1.39
C -2.85 -1.33 2.94
F -3.27 -2.64 2.82
C -0.34 -0.40 -0.21
C -0.20 1.10 -0.00
C 0.56 1.54 -1.25
C -0.33 1.76 -2.39
C -1.09 1.85 -3.32
O 1.25 2.75 -0.88
C 1.86 3.47 -1.84
F 1.04 4.31 -2.46
F 2.42 2.71 -2.78
F 2.81 4.19 -1.26
N 1.49 0.46 -1.44
C 0.99 -0.79 -0.89
N 1.93 -1.50 -0.08
F 0.72 -1.64 -1.96
H 1.36 -0.55 4.01
H -1.25 -3.25 1.57
H 0.14 -3.08 0.48
H -1.51 -2.87 -0.13
H -3.68 -0.75 3.37
H -1.99 -1.30 3.60
H -1.09 -0.58 -0.98
H 0.42 1.33 0.86
H -1.15 1.62 0.09
H -1.75 1.96 -4.15
H 1.83 0.36 -2.39
H 2.80 -1.58 -0.58
H 2.10 -0.98 0.77

Rotational constants (GHz): 0.546, 0.152, 0.148

C#C[C@@]1(OC(F)(F)F)CCCCCO1, C9H11F3O2:

25
C9H11F3O2
C -0.46 -3.22 -0.78
C -0.57 -2.04 -0.60
C -0.67 -0.61 -0.29
O -2.03 -0.14 -0.53
C -2.43 0.06 -1.80
F -2.05 -0.89 -2.64
F -1.99 1.22 -2.29
F -3.76 0.11 -1.80
C -0.50 -0.38 1.22
C 0.95 -0.45 1.67
C 1.67 0.90 1.54
C 1.86 1.39 0.11
C 0.59 1.39 -0.72
O 0.24 0.05 -1.09
H -0.37 -4.27 -0.96
H -0.94 0.58 1.47
H -1.10 -1.14 1.72
H 1.49 -1.22 1.11
H 0.98 -0.75 2.72
H 1.10 1.64 2.11
H 2.65 0.83 2.02
H 2.26 2.41 0.13
H 2.59 0.77 -0.40
H -0.24 1.88 -0.22
H 0.76 1.90 -1.67

Rotational constants (GHz): 1.138, 0.530, 0.442